Vibrations (computed, gas phase, harmonic)

O=C(O)[C@@H]1C[C@@H](/C=N\C2CCCC2)CN(CCc2cccnn2)C1, C18H26N4O2:

Harmonic vibrations (cm^-1): 16, 19, 26, 29, 34, 40, 52, 80, 83, 117, 132, 159, 181, 186, 217, 248, 287, 300, 314, 336, 358, 373, 374, 394, 426, 436, 478, 489, 518, 531, 551, 595, 620, 634, 638, 643, 690, 712, 740, 761, 795, 800, 812, 835, 836, 874, 881, 892, 908, 924, 927, 942, 954, 957, 962, 972, 984, 1002, 1009, 1015, 1028, 1031, 1041, 1048, 1053, 1069, 1104, 1110, 1116, 1130, 1150, 1159, 1176, 1178, 1189, 1194, 1196, 1201, 1222, 1236, 1255, 1262, 1264, 1274, 1282, 1288, 1303, 1314, 1314, 1334, 1338, 1340, 1349, 1356, 1358, 1369, 1377, 1383, 1388, 1411, 1418, 1425, 1432, 1436, 1476, 1484, 1486, 1491, 1494, 1496, 1498, 1508, 1515, 1519, 1600, 1632, 1697, 1815, 2903, 2917, 2936, 3029, 3040, 3040, 3045, 3050, 3051, 3053, 3054, 3054, 3058, 3092, 3094, 3097, 3104, 3109, 3109, 3115, 3115, 3117, 3187, 3196, 3213, 3770
Zero-point energy: 270.6 kcal/mol
Entropy at 298.15 K (vibrations below 60 cm^-1 counted as 60): 655.7 J/(mol K)
Rotational constants (GHz): 0.247, 0.191, 0.125

C#CCCO[SiH2][N+](=O)[O-], C4H7NO3Si:

Harmonic vibrations (cm^-1): 28, 36, 44, 84, 164, 181, 224, 259, 339, 378, 414, 470, 555, 649, 662, 695, 747, 778, 839, 847, 893, 939, 966, 1034, 1086, 1165, 1252, 1299, 1373, 1396, 1420, 1472, 1521, 1526, 2179, 2312, 2359, 3044, 3056, 3103, 3119, 3462
Zero-point energy: 69.1 kcal/mol
Entropy at 298.15 K (vibrations below 60 cm^-1 counted as 60): 432.3 J/(mol K)
Rotational constants (GHz): 3.093, 0.707, 0.621

C/N=C(/COc1ccccc1)c1ccc(Cl)cc1, C15H14ClNO:

Harmonic vibrations (cm^-1): 13, 21, 43, 56, 75, 120, 140, 159, 197, 224, 244, 297, 312, 329, 362, 403, 410, 422, 491, 500, 518, 556, 582, 590, 623, 643, 677, 706, 753, 767, 774, 798, 840, 842, 852, 906, 964, 980, 980, 982, 997, 1014, 1034, 1041, 1052, 1080, 1100, 1109, 1120, 1122, 1126, 1170, 1179, 1197, 1198, 1246, 1284, 1298, 1316, 1329, 1330, 1362, 1385, 1426, 1439, 1491, 1493, 1502, 1509, 1529, 1534, 1612, 1637, 1643, 1651, 1711, 3026, 3056, 3101, 3108, 3116, 3182, 3185, 3187, 3190, 3203, 3211, 3214, 3214, 3217
Zero-point energy: 159.6 kcal/mol
Entropy at 298.15 K (vibrations below 60 cm^-1 counted as 60): 537.7 J/(mol K)
Rotational constants (GHz): 0.511, 0.264, 0.213